# Reaction enthalpies from bond strengths, calculated (gas phase, 298.15 K, bond dissociation enthalpies in kcal/mol, machine-learned potential, ±0.6 kcal/mol)

CC(=O)CCCCCC(C)C + OO → CC(C)CCCO + CC(=O)CCO
Broken: C-C in CC(=O)CCCCCC(C)C 88.9, O-O in OO 50.1
Formed: C-O in CC(C)CCCO 93.9, C-O in CC(=O)CCO 96.3
ΔH = 139.0 - 190.2 = -51.2 kcal/mol

CSSCc1ccc(F)cc1 + O → Oc1ccc(F)cc1 + CSSC
Broken: C-C in CSSCc1ccc(F)cc1 99.6, O-H in O 118.6
Formed: C-O in Oc1ccc(F)cc1 111.1, C-H in CSSC 95.2
ΔH = 218.2 - 206.3 = 11.9 kcal/mol